**Reaction enthalpies from bond strengths, computed (gas phase, 298.15 K, bond dissociation enthalpies in kJ/mol, ±2 kJ/mol)**

O=Cc1cccc(F)n1 + chlorine (ClCl) -> O=Cc1ccc(Cl)c(F)n1 + hydrogen chloride (Cl); broken C-H in O=Cc1cccc(F)n1 483.3, Cl-Cl in chlorine (ClCl) 242.0; formed C-Cl in O=Cc1ccc(Cl)c(F)n1 401.9, H-Cl in hydrogen chloride (Cl) 431.1; ΔH 725.3 - 833.0 = -107.7 kJ/mol

Oc1cccc(O)n1 + hydrogen peroxide (OO) -> water (O) + Oc1cc(O)nc(O)c1; broken H-C in Oc1cccc(O)n1 472.3, O-O in hydrogen peroxide (OO) 209.5; formed H-O in water (O) 496.4, C-O in Oc1cc(O)nc(O)c1 475.7; ΔH 681.8 - 972.1 = -290.3 kJ/mol